# Electron affinities of radicals (computed, isolated molecules, 298.15 K, ±2 kJ/mol)

radical,anion,electron affinity (kJ/mol)
N#Cc1cc(C[O])no1,N#Cc1cc(C[O-])no1,271.4